**Proton affinities (computed, isolated molecules, 298.15 K, machine-learned potential, ±0.6 kcal/mol)**

**CC(=O)C1CCCCC1C(C)C**

| ion formed | atom | proton affinity (kcal/mol) |
| --- | --- | --- |
| CC(=[OH+])C1CCCCC1C(C)C | O | 205.0 |

**CCCOC(=O)C=C[SiH3]**

| ion formed | atom | proton affinity (kcal/mol) |
| --- | --- | --- |
| CCCOC(=[OH+])C=C[SiH3] | O | 201.7 |
| CCC[OH+]C(=O)C=C[SiH3] | O | 182.6 |

**CC(C)CC(C)C#N**

| ion formed | atom | proton affinity (kcal/mol) |
| --- | --- | --- |
| CC(C)CC(C)C#[NH+] | N | 194.0 |

**COc1cscc1S(C)(=O)=O**

| ion formed | atom | proton affinity (kcal/mol) |
| --- | --- | --- |
| COc1cscc1S(C)(=O)=[OH+] | O | 202.8 |

**COC(=O)c1cccc(C(=O)CO)c1**

| ion formed | atom | proton affinity (kcal/mol) |
| --- | --- | --- |
| COC(=[OH+])c1cccc(C(=O)CO)c1 | O | 197.7 |
| C[OH+]C(=O)c1cccc(C(=O)CO)c1 | O | 175.8 |

**O=C(OCCc1ccccc1)c1cccc(S)c1**

| ion formed | atom | proton affinity (kcal/mol) |
| --- | --- | --- |
| [OH+]=C(OCCc1ccccc1)c1cccc(S)c1 | O | 209.6 |
| O=C(OCCc1ccccc1)c1cccc([SH2+])c1 | S | 193.4 |
| O=C([OH+]CCc1ccccc1)c1cccc(S)c1 | O | 189.0 |

**CSc1cccc2ccc(C(F)(F)F)cc12**

| ion formed | atom | proton affinity (kcal/mol) |
| --- | --- | --- |
| C[SH+]c1cccc2ccc(C(F)(F)F)cc12 | S | 199.3 |

**C#CC1C(C)CCCC1C(=O)OC**

| ion formed | atom | proton affinity (kcal/mol) |
| --- | --- | --- |
| C#CC1C(C)CCCC1C(=[OH+])OC | O | 209.6 |
| C#CC1C(C)CCCC1C(=O)[OH+]C | O | 192.6 |

**COC(=O)C(CO)c1cccc(Br)c1NCc1cccs1**

| ion formed | atom | proton affinity (kcal/mol) |
| --- | --- | --- |
| COC(=O)C(CO)c1cccc(Br)c1[NH2+]Cc1cccs1 | N | 234.8 |
| COC(=[OH+])C(CO)c1cccc(Br)c1NCc1cccs1 | O | 212.5 |

**Nc1ccc(CCO[N+](=O)[O-])cc1**

| ion formed | atom | proton affinity (kcal/mol) |
| --- | --- | --- |
| [NH3+]c1ccc(CCO[N+](=O)[O-])cc1 | N | 210.5 |

**CC(C)CCc1cccc(C#N)c1**

| ion formed | atom | proton affinity (kcal/mol) |
| --- | --- | --- |
| CC(C)CCc1cccc(C#[NH+])c1 | N | 197.0 |

**CC(=O)NC(=O)CCC(N)=O**

| ion formed | atom | proton affinity (kcal/mol) |
| --- | --- | --- |
| CC(=O)NC(=O)CCC(N)=[OH+] | O | 223.4 |
| CC(=[OH+])NC(=O)CCC(N)=O | O | 223.2 |
| CC(=O)NC(=[OH+])CCC(N)=O | O | 222.5 |